Acidities, calculated (isolated molecules, 298.15 K, ±0.02 eV):

N#CCCc1ccco1:

ion formed	atom	deprotonation enthalpy (eV)
N#C[CH-]Cc1ccco1	C	16.091

N#CCCc1cccs1:

ion formed	atom	deprotonation enthalpy (eV)
N#C[CH-]Cc1cccs1	C	15.944

NC(=O)CCCCO:

ion formed	atom	deprotonation enthalpy (eV)
[NH-]C(=O)CCCCO	N	15.217
NC(=O)[CH-]CCCO	C	15.746